Conformers, calculated (isolated molecules, atoms numbered as in the SMILES, hydrogens last, machine-learned potential, ±0.1 kcal/mol)

CC(=O)C[C@H]1C=CCC[C@H]1C:

{"conformer": "1", "shape": "C1-C2-C4-C5 -162°; C2-C4-C5-C6 63°", "delta_e_kcal_per_mol": 0.00}
{"conformer": "2", "shape": "C1-C2-C4-C5 162°; C2-C4-C5-C6 174°", "delta_e_kcal_per_mol": 0.11}
{"conformer": "3", "shape": "C1-C2-C4-C5 -170°; C2-C4-C5-C6 70°", "delta_e_kcal_per_mol": 0.38}
{"conformer": "4", "shape": "C1-C2-C4-C5 -62°; C2-C4-C5-C6 179°", "delta_e_kcal_per_mol": 0.52}
{"conformer": "5", "shape": "C1-C2-C4-C5 68°; C2-C4-C5-C6 64°", "delta_e_kcal_per_mol": 1.28}

CC(=O)C[C@H]1C=CCC[C@@H]1C#N:

{"conformer": "1", "shape": "C1-C2-C4-C5 -174°; C2-C4-C5-C6 69°", "delta_e_kcal_per_mol": 0.00}
{"conformer": "2", "shape": "C1-C2-C4-C5 172°; C2-C4-C5-C6 -61°", "delta_e_kcal_per_mol": 0.68}
{"conformer": "3", "shape": "C1-C2-C4-C5 -180°; C2-C4-C5-C6 165°", "delta_e_kcal_per_mol": 0.93}
{"conformer": "4", "shape": "C1-C2-C4-C5 87°; C2-C4-C5-C6 69°", "delta_e_kcal_per_mol": 1.12}
{"conformer": "5", "shape": "C1-C2-C4-C5 111°; C2-C4-C5-C6 -56°", "delta_e_kcal_per_mol": 1.32}

CC(=O)C[C@H]1C=CCC[C@H]1C(C)=O:

{"conformer": "1", "shape": "C1-C2-C4-C5 157°; C2-C4-C5-C6 156°; C9-C10-C11-C12 -143°", "delta_e_kcal_per_mol": 0.00}
{"conformer": "2", "shape": "C1-C2-C4-C5 -164°; C2-C4-C5-C6 68°; C9-C10-C11-C12 -170°", "delta_e_kcal_per_mol": 1.99}
{"conformer": "3", "shape": "C1-C2-C4-C5 -79°; C2-C4-C5-C6 179°; C9-C10-C11-C12 -9°", "delta_e_kcal_per_mol": 3.59}

CC(=O)C[C@H]1C=CCC[C@@H]1C(C)=O:

{"conformer": "1", "shape": "C1-C2-C4-C5 -84°; C2-C4-C5-C6 179°; C9-C10-C11-C12 88°", "delta_e_kcal_per_mol": 0.00}
{"conformer": "2", "shape": "C1-C2-C4-C5 152°; C2-C4-C5-C6 157°; C9-C10-C11-C12 -42°", "delta_e_kcal_per_mol": 0.65}
{"conformer": "3", "shape": "C1-C2-C4-C5 93°; C2-C4-C5-C6 -72°; C9-C10-C11-C12 93°", "delta_e_kcal_per_mol": 1.18}
{"conformer": "4", "shape": "C1-C2-C4-C5 -177°; C2-C4-C5-C6 68°; C9-C10-C11-C12 82°", "delta_e_kcal_per_mol": 1.94}

CC(=O)C[C@H]1C=CCC[C@@H]1C(N)=O:

{"conformer": "1", "shape": "C1-C2-C4-C5 95°; C2-C4-C5-C6 -68°; C9-C10-C11-N12 137°; C10-C11-N12-H27 173°; hydrogen bond N12-H···O3 2.10 Å", "delta_e_kcal_per_mol": 0.00}
{"conformer": "2", "shape": "C1-C2-C4-C5 173°; C2-C4-C5-C6 163°; C9-C10-C11-N12 175°; C10-C11-N12-H27 -7°; hydrogen bond N12-H···O3 2.15 Å", "delta_e_kcal_per_mol": 0.70}
{"conformer": "3", "shape": "C1-C2-C4-C5 178°; C2-C4-C5-C6 162°; C9-C10-C11-N12 173°; C10-C11-N12-H27 -5°; hydrogen bond N12-H···O3 2.15 Å", "delta_e_kcal_per_mol": 0.73}
{"conformer": "4", "shape": "C1-C2-C4-C5 -83°; C2-C4-C5-C6 180°; C9-C10-C11-N12 94°; C10-C11-N12-H27 30°", "delta_e_kcal_per_mol": 1.26}

CC(=O)C[C@H]1C=CCC[C@@H]1C1CCC1:

{"conformer": "1", "shape": "C1-C2-C4-C5 -61°; C2-C4-C5-C6 173°; C9-C10-C11-C12 165°", "delta_e_kcal_per_mol": 0.00}
{"conformer": "2", "shape": "C1-C2-C4-C5 -164°; C2-C4-C5-C6 68°; C9-C10-C11-C12 57°", "delta_e_kcal_per_mol": 0.20}
{"conformer": "3", "shape": "C1-C2-C4-C5 167°; C2-C4-C5-C6 142°; C9-C10-C11-C12 55°", "delta_e_kcal_per_mol": 0.60}
{"conformer": "4", "shape": "C1-C2-C4-C5 -165°; C2-C4-C5-C6 69°; C9-C10-C11-C12 55°", "delta_e_kcal_per_mol": 1.29}
{"conformer": "5", "shape": "C1-C2-C4-C5 -166°; C2-C4-C5-C6 75°; C9-C10-C11-C12 -52°", "delta_e_kcal_per_mol": 1.77}